# Enthalpies of isomers, computed (gas phase, 298.15 K)

## C9H13F3O2 (±3 kJ/mol)

isomer	ΔH relative to the lowest isomer listed (kJ/mol)
CC(=O)[C@@H]1CC[C@@H](OC(F)(F)F)CC1	0.0
FC(F)(F)O[C@]12CCCO[C@H]1CCC2	43.3
O=CC[C@H](COC(F)(F)F)C1CCC1	137.8
C=C[C@H](OC/C=C/CC)OC(F)(F)F	183.1

## C10H10N2O (±1 kJ/mol)

isomer	ΔH relative to the lowest isomer listed (kJ/mol)
N#Cc1ccc([C@H]2N[C@@H]2CO)cc1	0.0
N#Cc1ccc([C@H]2N[C@H]2CO)cc1	2.1

## C6H10O2 (±0.8 kJ/mol)

isomer	ΔH relative to the lowest isomer listed (kJ/mol)
CCCC(=O)/C=C\O	0.0
CCCC(=O)/C=C/O	34.6

## C7H11NO3 (±0.9 kJ/mol)

isomer	ΔH relative to the lowest isomer listed (kJ/mol)
C=CO[C@H](N)/C=C/OC(C)=O	0.0
C=CO[C@H](N)/C=C\OC(C)=O	1.0

## C15H20O (±1.1 kJ/mol)

isomer	ΔH relative to the lowest isomer listed (kJ/mol)
C=C[C@H](C)C[C@@H](C=C)c1ccc(OC)cc1	0.0
C=C[C@H](C)C[C@H](C=C)c1ccc(OC)cc1	3.1

## C5H10OSSi (±0.8 kJ/mol)

isomer	ΔH relative to the lowest isomer listed (kJ/mol)
C[S@](=O)[C@H]1C=C([SiH3])C1	0.0
C[S@](=O)[C@@H]1C=C([SiH3])C1	0.2